Computed conformers (gas phase, atoms numbered as in the SMILES, hydrogens last, ±0.1 kcal/mol)

CCO[C@@H]1CC[C@@H](NS(=O)(=O)c2ccncc2)C1

| conformer | shape | ΔE (kcal/mol) |
| --- | --- | --- |
| 1 | C1-C2-O3-C4 173°; C2-O3-C4-C5 -172°; C6-C7-N8-S9 -161°; C7-N8-S9-O10 -27°; N8-S9-C12-C13 76° | 0.00 |
| 2 | C1-C2-O3-C4 172°; C2-O3-C4-C5 -174°; C6-C7-N8-S9 -161°; C7-N8-S9-O10 -28°; N8-S9-C12-C13 -105° | 0.02 |
| 3 | C1-C2-O3-C4 -179°; C2-O3-C4-C5 -79°; C6-C7-N8-S9 -70°; C7-N8-S9-O10 -170°; N8-S9-C12-C13 94° | 0.03 |
| 4 | C1-C2-O3-C4 179°; C2-O3-C4-C5 -165°; C6-C7-N8-S9 -78°; C7-N8-S9-O10 -176°; N8-S9-C12-C13 -88° | 0.10 |
| 5 | C1-C2-O3-C4 -179°; C2-O3-C4-C5 -79°; C6-C7-N8-S9 -77°; C7-N8-S9-O10 -157°; N8-S9-C12-C13 67° | 0.79 |

CCO[C@@H]1CC[C@H](NS(=O)(=O)c2ccncc2)C1

| conformer | shape | ΔE (kcal/mol) |
| --- | --- | --- |
| 1 | C1-C2-O3-C4 -180°; C2-O3-C4-C5 -78°; C6-C7-N8-S9 147°; C7-N8-S9-O10 -50°; N8-S9-C12-C13 -99°; hydrogen bond N8-H···O3 2.08 Å | 0.00 |
| 2 | C1-C2-O3-C4 180°; C2-O3-C4-C5 -172°; C6-C7-N8-S9 93°; C7-N8-S9-O10 48°; N8-S9-C12-C13 96°; hydrogen bond N8-H···O3 2.16 Å | 0.20 |
| 3 | C1-C2-O3-C4 177°; C2-O3-C4-C5 -77°; C6-C7-N8-S9 83°; C7-N8-S9-O10 -156°; N8-S9-C12-C13 80°; hydrogen bond N8-H···O3 2.07 Å | 1.09 |
| 4 | C1-C2-O3-C4 86°; C2-O3-C4-C5 -169°; C6-C7-N8-S9 163°; C7-N8-S9-O10 23°; N8-S9-C12-C13 111°; hydrogen bond N8-H···O3 2.07 Å | 2.44 |
| 5 | C1-C2-O3-C4 -84°; C2-O3-C4-C5 -84°; C6-C7-N8-S9 159°; C7-N8-S9-O10 160°; N8-S9-C12-C13 -74°; hydrogen bond N8-H···O3 2.15 Å | 2.61 |

CO/C(C)=C\CN

| conformer | shape | ΔE (kcal/mol) |
| --- | --- | --- |
| 1 | C1-O2-C3-C4 39°; C3-C5-C6-N7 130°; C5-C6-N7-H17 178° | 0.00 |
| 2 | C1-O2-C3-C4 44°; C3-C5-C6-N7 -117°; C5-C6-N7-H17 65° | 0.08 |
| 3 | C1-O2-C3-C4 39°; C3-C5-C6-N7 120°; C5-C6-N7-H17 -55° | 0.09 |
| 4 | C1-O2-C3-C4 42°; C3-C5-C6-N7 115°; C5-C6-N7-H17 -56° | 0.13 |
| 5 | C1-O2-C3-C4 43°; C3-C5-C6-N7 123°; C5-C6-N7-H17 58° | 1.20 |

COc1c(C(N)=O)ccnc1Cl

| conformer | shape | ΔE (kcal/mol) |
| --- | --- | --- |
| 1 | C1-O2-C3-C4 -99°; C3-C4-C5-N6 -13°; C4-C5-N6-H16 -2° | 0.00 |
| 2 | C1-O2-C3-C4 -99°; C3-C4-C5-N6 -125°; C4-C5-N6-H16 17° | 3.18 |
| 3 | C1-O2-C3-C4 -73°; C3-C4-C5-N6 136°; C4-C5-N6-H16 -177° | 6.06 |

C#CN1CCC(N(C)C)CC1

| conformer | shape | ΔE (kcal/mol) |
| --- | --- | --- |
| 1 | C5-C6-N7-C8 179° | 0.00 |
| 2 | C5-C6-N7-C8 163° | 0.09 |
| 3 | C5-C6-N7-C8 -59° | 5.33 |
| 4 | C5-C6-N7-C8 158° | 5.69 |
| 5 | C5-C6-N7-C8 -170° | 5.73 |

C#C[C@@H]([C@@H](CO)OCC)[C@@]1(C(N)=O)CC[C@@](Cl)(OC)N1

| conformer | shape | ΔE (kcal/mol) |
| --- | --- | --- |
| 1 | C2-C3-C4-C5 -74°; C3-C4-C5-O6 67°; C4-C5-O6-H26 32°; C3-C4-O7-C8 166°; C4-O7-C8-C9 -62°; hydrogen bond O6-H···O7 2.29 Å; hydrogen bond N20-H···O13 2.11 Å | 0.00 |
| 2 | C2-C3-C4-C5 61°; C3-C4-C5-O6 71°; C4-C5-O6-H26 179°; C3-C4-O7-C8 74°; C4-O7-C8-C9 -180°; hydrogen bond N12-H···O6 2.01 Å; hydrogen bond N20-H···O13 2.14 Å | 1.92 |
| 3 | C2-C3-C4-C5 64°; C3-C4-C5-O6 -155°; C4-C5-O6-H26 92°; C3-C4-O7-C8 173°; C4-O7-C8-C9 -67°; hydrogen bond N20-H···O7 1.98 Å | 1.99 |
| 4 | C2-C3-C4-C5 -173°; C3-C4-C5-O6 55°; C4-C5-O6-H26 55°; C3-C4-O7-C8 137°; C4-O7-C8-C9 178° | 3.20 |
| 5 | C2-C3-C4-C5 177°; C3-C4-C5-O6 -67°; C4-C5-O6-H26 -55°; C3-C4-O7-C8 128°; C4-O7-C8-C9 -179°; hydrogen bond N20-H···O6 2.16 Å | 3.50 |